A relaxed molecule, computed positions (Å). Atoms in no particular order

atom x y z
O1 2.351 -0.223 2.108
C2 -0.604 -0.319 -0.895
C3 -0.731 -0.915 0.471
C4 -0.707 1.097 -2.929
H5 -0.212 -1.874 0.470
C6 -0.163 -0.067 1.610
H7 -1.094 -1.103 2.967
O8 -0.190 -0.813 2.815
C9 -0.010 -0.056 -3.134
H10 0.552 -1.819 -1.914
H11 -0.684 1.673 2.331
C12 0.046 -0.866 -1.966
S13 -1.292 1.207 -1.320
B14 1.372 0.375 1.393
H15 0.963 1.682 0.023
H16 -0.901 1.891 -3.629
H17 -1.783 -1.103 0.713
H18 0.449 -0.319 -4.075
H19 1.971 -0.844 2.734
O20 1.713 1.357 0.527
O21 -1.044 1.044 1.701

Bonds of each atom but hydrogen, with their lengths:
O1: B14 1.352, H19 0.960
C2: C3 1.496, C12 1.367, S13 1.727
C3: C2 1.496, H5 1.090, C6 1.529, H17 1.096
C4: C9 1.363, S13 1.716, H16 1.076
C6: C3 1.529, O8 1.417, B14 1.612, O21 1.421
O8: C6 1.417, H7 0.961
C9: C4 1.363, C12 1.422, H18 1.080
C12: C2 1.367, C9 1.422, H10 1.080
S13: C2 1.727, C4 1.716
B14: O1 1.352, C6 1.612, O20 1.353
O20: B14 1.353, H15 0.960
O21: C6 1.421, H11 0.960

Aromatic bonds: C2:C12, C2:S13, C4:C9, C4:S13, C9:C12

SMILES: OB(O)C(O)(O)Cc1cccs1

Atoms in the order of the SMILES: O20, B14, O1, C6, O21, O8, C3, C2, C12, C9, C4, S13